## Computed bonds broken and formed (gas phase, 298.15 K, bond dissociation enthalpies in kcal/mol, machine-learned potential, ±0.5 kcal/mol)

FC1=NOCC1 + [H][H] -> C1=NOCC1 + F; broken C-F in FC1=NOCC1 124.8, H-H in [H][H] 104.1; formed C-H in C1=NOCC1 113.1, F-H in F 136.3; ΔH 228.9 - 249.4 = -20.5 kcal/mol

FCC1=NOCC1 + N -> NCC1=NOCC1 + F; broken C-F in FCC1=NOCC1 96.4, N-H in N 107.2; formed C-N in NCC1=NOCC1 71.6, F-H in F 136.3; ΔH 203.6 - 207.9 = -4.3 kcal/mol

NCC1=NOCC1 + Cl -> NCCl + C1=NOCC1; broken C-C in NCC1=NOCC1 98.6, Cl-H in Cl 103.0; formed C-Cl in NCCl 81.9, C-H in C1=NOCC1 113.1; ΔH 201.6 - 195.0 = 6.6 kcal/mol

O=C(O)CC1=NOCC1 + OO -> OCC1=NOCC1 + O=C(O)O; broken C-C in O=C(O)CC1=NOCC1 78.1, O-O in OO 50.1; formed C-O in OCC1=NOCC1 79.4, C-O in O=C(O)O 111.2; ΔH 128.2 - 190.6 = -62.4 kcal/mol